# Computed geometry (gas phase, Å, at the energy minimum)

16
C5H7FO3
H -0.245 0.835 2.393
C -0.263 0.842 0.183
H 2.314 -2.135 -0.496
H 1.901 -2.225 -2.226
H -1.003 0.906 -0.617
H -2.906 1.049 0.831
O 0.888 0.117 -2.049
O 0.675 1.856 0.090
C -2.202 0.989 1.649
H 0.976 1.862 -0.826
H 0.765 -2.808 -0.980
O 0.371 -0.456 0.058
C 1.513 -2.058 -1.228
F -2.797 1.042 2.844
C -0.890 0.879 1.527
C 0.904 -0.693 -1.151
SMILES: CC(=O)O[C@H](O)/C=C/F